**Proton affinities (calculated, isolated molecules, 298.15 K, machine-learned potential, ±2 kJ/mol)**

**O=C(O)N1CC1**

ion formed,atom,proton affinity (kJ/mol)
OC(=[OH+])N1CC1,O,831.2

**CC(=O)c1cccc(S(=O)(=O)NCC(N)=O)c1**

ion formed,atom,proton affinity (kJ/mol)
CC(=O)c1cccc(S(=O)(=O)NCC(N)=[OH+])c1,O,899.6
CC(=[OH+])c1cccc(S(=O)(=O)NCC(N)=O)c1,O,889.2